Tautomeric equilibria (computed, isolated molecules, 298.15 K, ±0.4 to 1 kcal/mol)

| tautomer A | tautomer B | ΔH (A to B) (kcal/mol) | ΔG (A to B) (kcal/mol) | B at equilibrium (%) |
| --- | --- | --- | --- | --- |
| C=C(O)OCSCCN | CC(=O)OCSCCN | -27.7 | -27.4 | >99 |
| C=C(O)OC1CCCC1CC | CCC1CCCC1OC(C)=O | -26.4 | -26.5 | >99 |
| O=c1cnc(NO)c[nH]1 | ONc1cnc(O)cn1 | -3.5 | -3.5 | >99 |
| O=NC1=CNC(=O)CN1 | ONc1cnc(O)cn1 | -11.3 | -11.3 | >99 |
| O=NC1C=NC(=O)CN1 | ONc1cnc(O)cn1 | -36.0 | -35.7 | >99 |
| O=NC1=CNC(O)=CN1 | ONc1cnc(O)cn1 | -35.6 | -35.3 | >99 |
| C=CN(C)C1=NN=NC1=NNc1cc(Br)c(F)c(C(=C)O)c1CO | C=CN(C)c1nn[nH]c1N=Nc1cc(Br)c(F)c(C(C)=O)c1CO | -16.8 | -17.1 | >99 |
| C=CN(C)c1[nH]nnc1N=Nc1cc(Br)c(F)c(C(=C)O)c1CO | C=CN(C)c1nn[nH]c1N=Nc1cc(Br)c(F)c(C(C)=O)c1CO | -18.4 | -18.8 | >99 |
| C=CN(C)c1n[nH]nc1N=Nc1cc(Br)c(F)c(C(=C)O)c1CO | C=CN(C)c1nn[nH]c1N=Nc1cc(Br)c(F)c(C(C)=O)c1CO | -12.5 | -13.7 | >99 |
| C=CN(C)c1n[nH]nc1N=Nc1cc(Br)c(F)c(C(C)=O)c1CO | C=CN(C)c1nn[nH]c1N=Nc1cc(Br)c(F)c(C(C)=O)c1CO | -1.8 | -2.0 | 97 |
| CN(CO)C(O)=CCO | CN(CO)C(=O)CCO | -22.4 | -22.6 | >99 |
| COCN=CC=C(O)O | COCN=CCC(=O)O | -8.5 | -9.1 | >99 |
| COCNC=CC(=O)O | COCN=CCC(=O)O | 3.3 | 3.6 | <1 |
| CC(O)=NC(C)CC(=N)O | CC(=O)NC(C)CC(N)=O | -24.4 | -25.4 | >99 |
| CC(=O)NC(C)CC(=N)O | CC(=O)NC(C)CC(N)=O | -14.1 | -13.3 | >99 |
| C=C(O)NC(C)C=C(N)O | CC(=O)NC(C)CC(N)=O | -47.3 | -47.9 | >99 |
| CC(=O)NC(C)C=C(N)O | CC(=O)NC(C)CC(N)=O | -18.2 | -18.6 | >99 |
| NC(O)=COC(=O)C(O)Cl | NC(=O)COC(=O)C(O)Cl | -25.1 | -24.7 | >99 |
| NC(=O)COC(O)C(=O)Cl | NC(=O)COC(=O)C(O)Cl | -10.7 | -9.9 | >99 |
| NC(=O)COC(O)=C(O)Cl | NC(=O)COC(=O)C(O)Cl | -28.1 | -28.2 | >99 |
| NC(O)=COC(O)C(=O)Cl | NC(=O)COC(=O)C(O)Cl | -33.7 | -33.2 | >99 |